Conformers, calculated (gas phase, atoms numbered as in the SMILES, hydrogens last, ±0.4 kJ/mol):

COC(=O)C(=O)C(=O)CF

conformer: shape | energy above the lowest (kJ/mol)
1: C1-O2-C3-O4 -1°; O2-C3-C5-O6 81°; C3-C5-C7-O8 11°; C5-C7-C9-F10 -179° | 0.00
2: C1-O2-C3-O4 1°; O2-C3-C5-O6 -94°; C3-C5-C7-O8 -4°; C5-C7-C9-F10 178° | 0.17
3: C1-O2-C3-O4 0°; O2-C3-C5-O6 -9°; C3-C5-C7-O8 116°; C5-C7-C9-F10 -14° | 0.18

FC(F)/C(=C/C1CC1)C1CC1

1: F1-C2-C4-C5 125°; C4-C5-C6-C7 -140°; C2-C4-C9-C10 -65° | 0.00
2: F1-C2-C4-C5 119°; C4-C5-C6-C7 -141°; C2-C4-C9-C10 -132° | 1.21
3: F1-C2-C4-C5 -123°; C4-C5-C6-C7 -74°; C2-C4-C9-C10 9° | 12.34
4: F1-C2-C4-C5 109°; C4-C5-C6-C7 -48°; C2-C4-C9-C10 138° | 14.86

N#C[C@](N)(Cl)C[SiH3]

1: C2-C3-N4-H8 -58°; C2-C3-C6-Si7 -71° | 0.00
2: C2-C3-N4-H8 -56°; C2-C3-C6-Si7 171° | 1.48
3: C2-C3-N4-H8 -57°; C2-C3-C6-Si7 62° | 2.84
4: C2-C3-N4-H8 68°; C2-C3-C6-Si7 -61° | 12.84
5: C2-C3-N4-H8 71°; C2-C3-C6-Si7 64° | 13.36